Enthalpies of isomers (computed, gas phase, 298.15 K)

C10H11ClN2O3 (±1.1 kJ/mol):

| isomer | enthalpy above the lowest of these (kJ/mol) |
| --- | --- |
| COC(=O)[C@H](C)c1ccc(Cl)c(/C=N\O)n1 | 0.0 |
| COC(=O)[C@H](C)c1ccc(Cl)c(/C=N/O)n1 | 5.6 |

C10H12NP (±2 kJ/mol):

| isomer | enthalpy above the lowest of these (kJ/mol) |
| --- | --- |
| CP(C)c1c[nH]c2ccccc12 | 0.0 |
| CP(C)c1cccc2[nH]ccc12 | 6.5 |
| CP(C)c1cccc(CC#N)c1 | 44.0 |
| CP(C)c1ccc(CC#N)cc1 | 46.2 |
| CCC[P@H]c1ccc(C#N)cc1 | 65.8 |
| CC#C[P@H]Cc1ccc(N)cc1 | 175.7 |
| CC#Cc1cccnc1P(C)C | 179.0 |
| CC#Cc1ncccc1P(C)C | 184.0 |

C10H9NOS (±2 kJ/mol):

| isomer | enthalpy above the lowest of these (kJ/mol) |
| --- | --- |
| CC(=O)SCc1ccc(C#N)cc1 | 0.0 |
| CSC(=O)Cc1ccc(C#N)cc1 | 6.1 |
| N#Cc1ccc([C@H](C=O)CS)cc1 | 55.0 |
| N#Cc1ccc(CSCC=O)cc1 | 55.5 |
| N#C[C@H]1CC[C@@H](c2cccs2)C1=O | 59.4 |
| CC(=S)OCc1ccc(C#N)cc1 | 62.6 |
| N#Cc1ccc(/C=C/[C@H](O)S)cc1 | 79.7 |
| N#CCOC(=S)Cc1ccccc1 | 94.2 |
| C[S@](=O)/C=C/c1ccc(C#N)cc1 | 145.7 |
| C=C[C@H](O/C=C/C#N)c1cccs1 | 200.3 |
| CC#C/C=N\C(=O)Cc1cccs1 | 220.3 |
| C#CCOC(=S)Cc1ccncc1 | 249.6 |